Computed enthalpies of isomers (gas phase, 298.15 K)

C12H12O3 (±0.2 kcal/mol)

isomer: ΔH relative to the lowest isomer listed (kcal/mol)
O=C(O)/C(=C/Oc1ccccc1)C1CC1: 0.0
O=C(O)/C(=C\Oc1ccccc1)C1CC1: 2.9

C8H13NSi (±0.5 kcal/mol)

N[C@H]([SiH3])Cc1ccccc1: 0.0
C[Si](C)(C)C=C=CCC#N: 6.4
C[Si](C)(C)CC=C=CC#N: 8.6

C7H13NO2 (±0.2 kcal/mol)

CC/C(=N\C[C@H]1CO1)OC: 0.0
CC/C(=N/C[C@H]1CO1)OC: 4.5

C11H15BrClN3O6S (±0.3 kcal/mol)

CCO[C@](O)(Cl)[C@@](N)(c1nccnc1C(=O)O)S(=O)(=O)CCBr: 0.0
CCO[C@](O)(Cl)[C@](N)(c1nccnc1C(=O)O)S(=O)(=O)CCBr: 4.2